# Bond dissociation enthalpy by substituent, computed (gas phase, 298.15 K, ±2 kJ/mol)

substituent: molecule, product, bond dissociation enthalpy (kJ/mol)
acetyl: CC(=O)c1cccc2cc(S)[nH]c12, CC(=O)c1cc[c]c2cc(S)[nH]c12 + [H], 473.3
methoxycarbonyl: COC(=O)c1cccc2cc(S)[nH]c12, COC(=O)c1cc[c]c2cc(S)[nH]c12 + [H], 473.3
carboxy: O=C(O)c1cccc2cc(S)[nH]c12, O=C(O)c1cc[c]c2cc(S)[nH]c12 + [H], 473.4
carbamoyl: NC(=O)c1cccc2cc(S)[nH]c12, NC(=O)c1cc[c]c2cc(S)[nH]c12 + [H], 473.7
hydroxymethyl: OCc1cccc2cc(S)[nH]c12, OCc1cc[c]c2cc(S)[nH]c12 + [H], 474.1
methylthio: CSc1cccc2cc(S)[nH]c12, CSc1cc[c]c2cc(S)[nH]c12 + [H], 474.1
methylsulfonyl: CS(=O)(=O)c1cccc2cc(S)[nH]c12, CS(=O)(=O)c1cc[c]c2cc(S)[nH]c12 + [H], 474.1
cyclopropyl: Sc1cc2cccc(C3CC3)c2[nH]1, Sc1cc2[c]ccc(C3CC3)c2[nH]1 + [H], 474.3
mercapto: Sc1cc2cccc(S)c2[nH]1, Sc1cc2[c]ccc(S)c2[nH]1 + [H], 474.4
isopropyl: CC(C)c1cccc2cc(S)[nH]c12, CC(C)c1cc[c]c2cc(S)[nH]c12 + [H], 474.6
ethynyl: C#Cc1cccc2cc(S)[nH]c12, C#Cc1cc[c]c2cc(S)[nH]c12 + [H], 474.6
phenyl: Sc1cc2cccc(-c3ccccc3)c2[nH]1, Sc1cc2[c]ccc(-c3ccccc3)c2[nH]1 + [H], 474.7
methyl: Cc1cccc2cc(S)[nH]c12, Cc1cc[c]c2cc(S)[nH]c12 + [H], 474.7
trifluoromethyl: FC(F)(F)c1cccc2cc(S)[nH]c12, FC(F)(F)c1cc[c]c2cc(S)[nH]c12 + [H], 474.9
cyano: N#Cc1cccc2cc(S)[nH]c12, N#Cc1cc[c]c2cc(S)[nH]c12 + [H], 475.1
nitro: O=[N+]([O-])c1cccc2cc(S)[nH]c12, O=[N+]([O-])c1cc[c]c2cc(S)[nH]c12 + [H], 475.6
acetoxy: CC(=O)Oc1cccc2cc(S)[nH]c12, CC(=O)Oc1cc[c]c2cc(S)[nH]c12 + [H], 476.3
acetamido: CC(=O)Nc1cccc2cc(S)[nH]c12, CC(=O)Nc1cc[c]c2cc(S)[nH]c12 + [H], 476.4
amino: Nc1cccc2cc(S)[nH]c12, Nc1cc[c]c2cc(S)[nH]c12 + [H], 477.0
hydroxy: Oc1cccc2cc(S)[nH]c12, Oc1cc[c]c2cc(S)[nH]c12 + [H], 477.7